Conformers (calculated, gas phase, atoms numbered as in the SMILES, hydrogens last, ±0.1 kcal/mol)

NC[C@]12C[C@H](CO)C[C@H](S(N)(=O)=O)[C@@]1(NN)Cc1ncncc12

conformer	shape	ΔE (kcal/mol)
1	H24-N1-C2-C3 56°; N1-C2-C3-C4 -179°; C4-C5-C6-O7 -60°; C5-C6-O7-H33 -82°; C8-C9-S10-N11 -177°; C2 on C3 equatorial; C23 on C3 axial; C6 on C5 equatorial; S10 on C9 equatorial; N15 on C14 axial; C17 on C14 equatorial; hydrogen bond N16-H···O13 2.11 Å	0.00
2	H24-N1-C2-C3 -171°; N1-C2-C3-C4 -165°; C4-C5-C6-O7 63°; C5-C6-O7-H33 68°; C8-C9-S10-N11 162°; hydrogen bond N15-H···N1 2.00 Å	1.13
3	H24-N1-C2-C3 63°; N1-C2-C3-C4 -66°; C4-C5-C6-O7 173°; C5-C6-O7-H33 71°; C8-C9-S10-N11 -58°; C2 on C3 equatorial; C23 on C3 axial; C6 on C5 equatorial; S10 on C9 equatorial; N15 on C14 axial; C17 on C14 equatorial; hydrogen bond N16-H···O12 2.13 Å	1.15
4	H24-N1-C2-C3 -160°; N1-C2-C3-C4 -59°; C4-C5-C6-O7 60°; C5-C6-O7-H33 177°; C8-C9-S10-N11 65°; C2 on C3 equatorial; C23 on C3 axial; C6 on C5 equatorial; S10 on C9 equatorial; N15 on C14 axial; C17 on C14 equatorial; hydrogen bond N16-H···O12 2.18 Å	1.63
5	H24-N1-C2-C3 -158°; N1-C2-C3-C4 -60°; C4-C5-C6-O7 175°; C5-C6-O7-H33 72°; C8-C9-S10-N11 -172°; C2 on C3 equatorial; C23 on C3 axial; C6 on C5 equatorial; S10 on C9 equatorial; N15 on C14 axial; C17 on C14 equatorial; hydrogen bond N16-H···O13 2.13 Å	1.80

NC[C@]12C[C@H](CO)C[C@@H](S(N)(=O)=O)[C@@]1(NN)Cc1ncncc12

conformer	shape	ΔE (kcal/mol)
1	H24-N1-C2-C3 -162°; N1-C2-C3-C4 77°; C4-C5-C6-O7 169°; C5-C6-O7-H33 -66°; C8-C9-S10-N11 -67°; C2 on C3 axial; C23 on C3 axial; C6 on C5 axial; S10 on C9 equatorial; N15 on C14 equatorial; C17 on C14 axial; hydrogen bond N15-H···O13 1.96 Å	0.00
2	H24-N1-C2-C3 -158°; N1-C2-C3-C4 55°; C4-C5-C6-O7 66°; C5-C6-O7-H33 180°; C8-C9-S10-N11 -47°; hydrogen bond N16-H···O13 2.23 Å	0.44
3	H24-N1-C2-C3 -164°; N1-C2-C3-C4 -46°; C4-C5-C6-O7 53°; C5-C6-O7-H33 166°; C8-C9-S10-N11 -53°; C2 on C3 axial; C23 on C3 equatorial; C6 on C5 axial; S10 on C9 equatorial; N15 on C14 equatorial; C17 on C14 axial; hydrogen bond N1-H···O7 2.23 Å; hydrogen bond N16-H···O13 2.10 Å	0.54
4	H24-N1-C2-C3 180°; N1-C2-C3-C4 178°; C4-C5-C6-O7 170°; C5-C6-O7-H33 56°; C8-C9-S10-N11 -167°; C2 on C3 equatorial; C23 on C3 axial; C6 on C5 equatorial; S10 on C9 axial; N15 on C14 axial; C17 on C14 equatorial	0.94
5	H24-N1-C2-C3 172°; N1-C2-C3-C4 58°; C4-C5-C6-O7 59°; C5-C6-O7-H33 174°; C8-C9-S10-N11 -173°; C2 on C3 equatorial; C23 on C3 axial; C6 on C5 equatorial; S10 on C9 axial; N15 on C14 axial; C17 on C14 equatorial; hydrogen bond N15-H···N1 2.02 Å	1.27

O=C(NC1CCCCC1)c1ccsc1F

conformer	shape	ΔE (kcal/mol)
1	O1-C2-N3-C4 4°; C2-N3-C4-C5 80°; O1-C2-C10-C11 2°; N3 on C4 equatorial	0.00
2	O1-C2-N3-C4 0°; C2-N3-C4-C5 63°; O1-C2-C10-C11 0°; N3 on C4 equatorial	1.74
3	O1-C2-N3-C4 5°; C2-N3-C4-C5 -155°; O1-C2-C10-C11 156°; N3 on C4 equatorial	3.62
4	O1-C2-N3-C4 -153°; C2-N3-C4-C5 -162°; O1-C2-C10-C11 39°; N3 on C4 equatorial	5.26
5	O1-C2-N3-C4 3°; C2-N3-C4-C5 -63°; O1-C2-C10-C11 157°; N3 on C4 equatorial	5.47

CC(=O)CC[C@H](N)C1CCC1

conformer	shape	ΔE (kcal/mol)
1	C1-C2-C4-C5 -147°; C2-C4-C5-C6 80°; C4-C5-C6-N7 -50°; C5-C6-N7-H20 -177°; C5-C6-C8-C9 -72°	0.00
2	C1-C2-C4-C5 -79°; C2-C4-C5-C6 -52°; C4-C5-C6-N7 -54°; C5-C6-N7-H20 75°; C5-C6-C8-C9 -65°	0.08
3	C1-C2-C4-C5 -176°; C2-C4-C5-C6 178°; C4-C5-C6-N7 -62°; C5-C6-N7-H20 178°; C5-C6-C8-C9 -173°	0.17
4	C1-C2-C4-C5 -165°; C2-C4-C5-C6 66°; C4-C5-C6-N7 -178°; C5-C6-N7-H20 60°; C5-C6-C8-C9 179°	1.06
5	C1-C2-C4-C5 -86°; C2-C4-C5-C6 180°; C4-C5-C6-N7 -63°; C5-C6-N7-H20 174°; C5-C6-C8-C9 -171°	1.31

O=S(=O)([C@H]1C[C@H](F)CN1)[C@]12CCC[C@@H]1S[C@H]1CCCC[C@@H]12

conformer	shape	ΔE (kcal/mol)
1	O1-S2-C4-C5 -145°; O1-S2-C10-C11 49°; S15 on C16 equatorial; C10 on C21 equatorial	0.00
2	O1-S2-C4-C5 -59°; O1-S2-C10-C11 -148°; S15 on C16 equatorial; C10 on C21 equatorial	0.28
3	O1-S2-C4-C5 -20°; O1-S2-C10-C11 62°; S15 on C16 equatorial; C10 on C21 equatorial; hydrogen bond N9-H···O3 2.25 Å	0.54
4	O1-S2-C4-C5 -64°; O1-S2-C10-C11 -145°; S15 on C16 equatorial; C10 on C21 equatorial	2.49

O=S(=O)([C@H]1C[C@H](F)CN1)[C@@]12CCC[C@H]1S[C@H]1CCCC[C@H]12

conformer	shape	ΔE (kcal/mol)
1	O1-S2-C4-C5 -24°; O1-S2-C10-C11 -54°	0.00
2	O1-S2-C4-C5 -90°; O1-S2-C10-C11 -62°; hydrogen bond N9-H···O1 2.19 Å	1.12
3	O1-S2-C4-C5 52°; O1-S2-C10-C11 42°	1.16